Computed reaction thermochemistry (isolated molecules, 298.15 K, ±0.04 eV)

| reaction | type | ΔH (eV) | ΔG (eV) |
| --- | --- | --- | --- |
| OC(=COc1ccccc1)CC(F)F + nitric acid, O[N+](=O)[O-] → O=[N+]([O-])c1cccc(OC=C(O)CC(F)F)c1 + water, O | nitration of the aromatic ring with nitric acid | -1.286 | -1.212 |
| OC(=COc1ccccc1)CC(F)F + hydrogen, [H][H] → OC(COc1ccccc1)CC(F)F | hydrogenation of the C=C bond | -1.087 | -0.706 |